Electron affinities of radicals, computed (isolated molecules, 298.15 K, machine-learned potential, ±0.02 eV)

radical: anion, electron affinity (eV)
[O]CCC1CCC1Br: [O-]CCC1CCC1Br, 2.228
[O]CCC1CCC1Cc1ccccc1: [O-]CCC1CCC1Cc1ccccc1, 2.244
[S]C1CCC1: [S-]C1CCC1, 2.068
[C]#CC1CCC(Br)C1: [C-]#CC1CCC(Br)C1, 3.162